Calculated tautomers (gas phase, 298.15 K, from a machine-learned potential, ±0.5 kcal/mol)

tautomer A	tautomer B	ΔH (A to B) (kcal/mol)	ΔG (A to B) (kcal/mol)
CC(=O)c1ccc(S)[nH]1	CC(=O)C1=CCC(=S)N1	7.7	8.1
CC(=O)c1ccc(S)[nH]1	C=C(O)C1C=CC(=S)N1	22.1	23.1
CC(=O)c1ccc(S)[nH]1	C=C(O)C1=CCC(S)=N1	26.2	27.2
CC(=O)c1ccc(S)[nH]1	CC(=O)C1=CCC(S)=N1	16.5	16.8
CC(=O)c1ccc([N+](=O)[O-])[nH]1	C=C(O)C1C=CC([N+](=O)[O-])=N1	36.1	36.4
CC(=O)c1ccc([N+](=O)[O-])[nH]1	C=C(O)c1ccc([N+](=O)[O-])[nH]1	12.9	13.5
CC(=O)c1ccc([N+](=O)[O-])[nH]1	C=C(O)C1=CCC([N+](=O)[O-])=N1	31.7	32.1
CC(=O)c1ccc([N+](=O)[O-])[nH]1	CC(O)=C1C=CC([N+](=O)[O-])=N1	14.9	15.3
CC(C)(C)c1ccc(C(N)=O)[nH]1	CC(C)(C)C1=NC(C(=N)O)C=C1	29.0	29.4
CC(C)(C)c1ccc(C(N)=O)[nH]1	CC(C)(C)C1=NC(=C(N)O)C=C1	19.8	20.2
CC(C)(C)c1ccc(C(N)=O)[nH]1	CC(C)(C)c1ccc(C(=N)O)[nH]1	13.0	13.5
CC(C)(C)c1ccc(C(N)=O)[nH]1	CC(C)(C)C1=NC(C(N)=O)C=C1	15.7	15.8
CC(C)c1ccc(O)[nH]1	CC(C)C1=CCC(=O)N1	-10.1	-9.9
CC(C)c1ccc(O)[nH]1	CC(C)C1=CCC(O)=N1	0.9	1.5
CCc1ccc(OC(C)=O)[nH]1	C=C(O)Oc1ccc(CC)[nH]1	26.9	27.5
CN(C)c1ccc(C=O)[nH]1	CN(C)C1=NC(C=O)C=C1	14.6	13.8
CN(C)c1ccc(C=O)[nH]1	CN(C)C1=NC(=CO)C=C1	7.7	7.6